Computed conformers (isolated molecules, atoms numbered as in the SMILES, hydrogens last, ±0.4 kJ/mol)

**Fc1ccc(CCc2cccs2)cc1**

conformer	shape	energy above the lowest (kJ/mol)
1	C4-C5-C6-C7 90°; C5-C6-C7-C8 -60°; C6-C7-C8-C9 100°	0.00
2	C4-C5-C6-C7 82°; C5-C6-C7-C8 62°; C6-C7-C8-C9 77°	2.01
3	C4-C5-C6-C7 84°; C5-C6-C7-C8 63°; C6-C7-C8-C9 78°	2.09
4	C4-C5-C6-C7 -100°; C5-C6-C7-C8 58°; C6-C7-C8-C9 82°	2.31
5	C4-C5-C6-C7 83°; C5-C6-C7-C8 179°; C6-C7-C8-C9 102°	3.92

**[C-]#[N+]CC(C)=O**

conformer	shape	energy above the lowest (kJ/mol)
1	N2-C3-C4-C5 -4°	0.00
2	N2-C3-C4-C5 -180°	5.82

**C=C[C@@H](CC(=O)O)OC/C=C/c1ccco1**

conformer	shape	energy above the lowest (kJ/mol)
1	C1-C2-C3-C4 121°; C2-C3-C4-C5 -173°; C3-C4-C5-O6 33°; C4-C5-O7-H23 -178°; C2-C3-O8-C9 78°	0.00
2	C1-C2-C3-C4 116°; C2-C3-C4-C5 -60°; C3-C4-C5-O6 125°; C4-C5-O7-H23 180°; C2-C3-O8-C9 71°	2.17
3	C1-C2-C3-C4 111°; C2-C3-C4-C5 -71°; C3-C4-C5-O6 -28°; C4-C5-O7-H23 177°; C2-C3-O8-C9 70°	2.31
4	C1-C2-C3-C4 119°; C2-C3-C4-C5 -175°; C3-C4-C5-O6 137°; C4-C5-O7-H23 4°; C2-C3-O8-C9 71°; hydrogen bond O7-H···O8 1.79 Å	2.62
5	C1-C2-C3-C4 121°; C2-C3-C4-C5 -173°; C3-C4-C5-O6 35°; C4-C5-O7-H23 -178°; C2-C3-O8-C9 78°	4.33

**O/N=C/c1cc(OC[C@@]23NCC[C@]24CNCS[C@@H]4N3)ncc1Br**

conformer	shape	energy above the lowest (kJ/mol)
1	H24-O1-N2-C3 -180°; N2-C3-C4-C5 1°; C5-C6-O7-C8 -179°; C6-O7-C8-C9 -180°; O7-C8-C9-N10 76°; C12 on C13 equatorial; C9 on C13 axial; N19 on C18 axial	0.00
2	H24-O1-N2-C3 -179°; N2-C3-C4-C5 4°; C5-C6-O7-C8 178°; C6-O7-C8-C9 -179°; O7-C8-C9-N10 75°; C12 on C13 equatorial; C9 on C13 axial; N19 on C18 axial	0.05
3	H24-O1-N2-C3 180°; N2-C3-C4-C5 -2°; C5-C6-O7-C8 175°; C6-O7-C8-C9 97°; O7-C8-C9-N10 60°; C12 on C13 equatorial; C9 on C13 axial; N19 on C18 axial; hydrogen bond N19-H···N20 2.20 Å	0.87
4	H24-O1-N2-C3 180°; N2-C3-C4-C5 -2°; C5-C6-O7-C8 179°; C6-O7-C8-C9 176°; O7-C8-C9-N10 -37°; C12 on C13 equatorial; C9 on C13 axial; N19 on C18 axial	5.67
5	H24-O1-N2-C3 -180°; N2-C3-C4-C5 177°; C5-C6-O7-C8 -173°; C6-O7-C8-C9 -93°; O7-C8-C9-N10 96°; C12 on C13 equatorial; C9 on C13 axial; N19 on C18 axial; hydrogen bond N10-H···N20 2.21 Å	13.33

**O/N=C\c1cc(OC[C@@]23NCC[C@@]24CNCS[C@@H]4N3)ncc1Br**

conformer	shape	energy above the lowest (kJ/mol)
1	H24-O1-N2-C3 177°; N2-C3-C4-C5 32°; C5-C6-O7-C8 172°; C6-O7-C8-C9 99°; O7-C8-C9-N10 61°; hydrogen bond N19-H···N20 2.29 Å	0.00
2	H24-O1-N2-C3 -177°; N2-C3-C4-C5 -32°; C5-C6-O7-C8 173°; C6-O7-C8-C9 98°; O7-C8-C9-N10 59°; hydrogen bond N19-H···N20 2.26 Å	0.11
3	H24-O1-N2-C3 -176°; N2-C3-C4-C5 -28°; C5-C6-O7-C8 179°; C6-O7-C8-C9 178°; O7-C8-C9-N10 179°	8.90
4	H24-O1-N2-C3 178°; N2-C3-C4-C5 107°; C5-C6-O7-C8 180°; C6-O7-C8-C9 -174°; O7-C8-C9-N10 -60°	10.36
5	H24-O1-N2-C3 177°; N2-C3-C4-C5 31°; C5-C6-O7-C8 178°; C6-O7-C8-C9 -176°; O7-C8-C9-N10 71°	13.41

**Cc1ccc(C/C=C\C(C)C)cc1**

conformer	shape	energy above the lowest (kJ/mol)
1	C4-C5-C6-C7 -56°; C5-C6-C7-C8 115°; C7-C8-C9-C10 -122°	0.00
2	C4-C5-C6-C7 -119°; C5-C6-C7-C8 -111°; C7-C8-C9-C10 -116°	0.06
3	C4-C5-C6-C7 125°; C5-C6-C7-C8 112°; C7-C8-C9-C10 113°	0.17
4	C4-C5-C6-C7 115°; C5-C6-C7-C8 111°; C7-C8-C9-C10 115°	0.17
5	C4-C5-C6-C7 -101°; C5-C6-C7-C8 -112°; C7-C8-C9-C10 -117°	0.56